## Tautomeric equilibria, calculated (gas phase, 298.15 K, ±0.4 kcal/mol)

tautomer A	tautomer B	ΔH (A to B) (kcal/mol)	ΔG (A to B) (kcal/mol)
C#CC=CC(=CO)COC	C#CC=CC(C=O)COC	0.3	-0.1
CC(O)=CCOCCF	CC(=O)CCOCCF	-7.9	-9.4
C=C(O)CCOCCF	CC(=O)CCOCCF	-10.6	-12.2
COC(O)=CC=CCC#N	COC(=O)CC=CCC#N	-22.0	-21.8